Computed positions (Å), relaxed molecules. Atoms in the order of the SMILES, hydrogens last

atom,x (Å),y (Å),z (Å)
C1,3.831,-0.070,1.097
Si2,2.959,-1.685,0.735
C3,2.055,-2.270,2.265
C4,4.227,-2.967,0.247
C5,1.785,-1.504,-0.707
C6,0.724,-0.678,-0.819
C7,0.281,0.249,0.205
C8,-0.748,1.094,0.061
O9,-1.419,1.199,-1.123
C10,-2.722,1.633,-1.076
C11,-3.550,1.408,0.016
C12,-4.866,1.862,-0.029
C13,-5.352,2.516,-1.154
C14,-4.512,2.718,-2.246
C15,-3.196,2.281,-2.212
H16,4.368,0.283,0.216
H17,4.555,-0.198,1.905
H18,3.135,0.716,1.393
H19,2.756,-2.428,3.087
H20,1.544,-3.215,2.074
H21,1.305,-1.551,2.599
H22,4.776,-2.654,-0.643
H23,4.951,-3.130,1.046
H24,3.752,-3.924,0.026
H25,1.973,-2.140,-1.569
H26,0.134,-0.679,-1.728
H27,0.804,0.287,1.151
H28,-1.068,1.773,0.840
H29,-3.184,0.871,0.879
H30,-5.514,1.687,0.818
H31,-6.375,2.860,-1.182
H32,-4.882,3.222,-3.128
H33,-2.527,2.432,-3.046

Bonds of each atom but hydrogen, with their lengths:
C1: Si2 1.871, H16 1.090, H17 1.092, H18 1.091
Si2: C1 1.871, C3 1.871, C4 1.868, C5 1.868
C3: Si2 1.871, H19 1.092, H20 1.091, H21 1.091
C4: Si2 1.868, H22 1.092, H23 1.090, H24 1.091
C5: Si2 1.868, C6 1.349, H25 1.088
C6: C5 1.349, C7 1.451, H26 1.084
C7: C6 1.451, C8 1.339, H27 1.082
C8: C7 1.339, O9 1.365, H28 1.082
O9: C8 1.365, C10 1.374
C10: O9 1.374, C11 1.389, C15 1.391
C11: C10 1.389, C12 1.393, H29 1.080
C12: C11 1.393, C13 1.389, H30 1.081
C13: C12 1.389, C14 1.392, H31 1.080
C14: C13 1.392, C15 1.387, H32 1.081
C15: C10 1.391, C14 1.387, H33 1.080

Double bonds: C5=C6, C7=C8
Aromatic bonds: C10:C11, C10:C15, C11:C12, C12:C13, C13:C14, C14:C15

SMILES: C[Si](C)(C)/C=C\C=C/Oc1ccccc1

---

atom,x (Å),y (Å),z (Å)
C1,-2.720,-0.190,0.738
O2,-1.379,-0.434,1.164
C3,-0.415,0.086,0.379
C4,0.950,-0.268,0.918
C5,1.465,-1.527,0.230
C6,0.939,-2.837,0.747
O7,2.247,-1.452,-0.690
N8,-0.715,0.742,-0.662
C9,0.340,1.281,-1.495
C10,0.427,2.769,-1.269
F11,1.309,3.314,-2.145
F12,0.903,3.019,-0.016
H13,-3.347,-0.705,1.457
H14,-2.929,0.877,0.739
H15,-2.877,-0.578,-0.266
H16,1.650,0.541,0.740
H17,0.847,-0.439,1.988
H18,1.350,-3.012,1.742
H19,-0.145,-2.792,0.853
H20,1.232,-3.644,0.085
H21,0.070,1.125,-2.538
H22,1.328,0.848,-1.334
H23,-0.528,3.280,-1.369

Bonds of each atom but hydrogen, with their lengths:
C1: O2 1.428, H13 1.084, H14 1.087, H15 1.088
O2: C1 1.428, C3 1.348
C3: O2 1.348, C4 1.510, N8 1.266
C4: C3 1.510, C5 1.524, H16 1.085, H17 1.088
C5: C4 1.524, C6 1.503, O7 1.210
C6: C5 1.503, H18 1.091, H19 1.090, H20 1.084
O7: C5 1.210
N8: C3 1.266, C9 1.448
C9: N8 1.448, C10 1.508, H21 1.089, H22 1.091
C10: C9 1.508, F11 1.357, F12 1.363, H23 1.088
F11: C10 1.357
F12: C10 1.363

Double bonds: C3=N8, C5=O7

SMILES: CO/C(CC(C)=O)=N/CC(F)F

---

atom,x (Å),y (Å),z (Å)
C1,-0.204,2.023,2.688
C2,-0.924,2.097,1.570
O3,-0.922,1.237,0.514
C4,-0.112,0.069,0.627
C5,1.330,0.326,0.387
C6,1.854,1.433,-0.153
C7,3.296,1.514,-0.385
O8,3.862,2.469,-0.871
Si9,-0.820,-1.158,-0.663
C10,0.223,-2.705,-0.610
C11,-2.578,-1.525,-0.171
C12,-0.737,-0.339,-2.330
H13,0.523,1.249,2.878
H14,-0.340,2.790,3.433
H15,-1.625,2.900,1.390
H16,-0.246,-0.378,1.621
H17,1.998,-0.495,0.637
H18,1.246,2.287,-0.423
H19,3.866,0.617,-0.078
H20,1.249,-2.506,-0.923
H21,0.250,-3.138,0.391
H22,-0.185,-3.459,-1.284
H23,-3.166,-0.608,-0.134
H24,-2.626,-1.998,0.811
H25,-3.046,-2.199,-0.889
H26,-1.168,-0.982,-3.099
H27,0.293,-0.120,-2.612
H28,-1.291,0.599,-2.323

Bonds of each atom but hydrogen, with their lengths:
C1: C2 1.332, H13 1.079, H14 1.078
C2: C1 1.332, O3 1.362, H15 1.081
O3: C2 1.362, C4 1.426
C4: O3 1.426, C5 1.484, Si9 1.916, H16 1.098
C5: C4 1.484, C6 1.339, H17 1.088
C6: C5 1.339, C7 1.463, H18 1.083
C7: C6 1.463, O8 1.212, H19 1.106
O8: C7 1.212
Si9: C4 1.916, C10 1.867, C11 1.862, C12 1.859
C10: Si9 1.867, H20 1.091, H21 1.091, H22 1.091
C11: Si9 1.862, H23 1.090, H24 1.091, H25 1.090
C12: Si9 1.859, H26 1.091, H27 1.090, H28 1.089

Double bonds: C1=C2, C5=C6, C7=O8

SMILES: C=CO[C@H](/C=C/C=O)[Si](C)(C)C

---

atom,x (Å),y (Å),z (Å)
F1,-0.903,1.503,-1.000
C2,-1.154,0.622,-0.023
F3,-1.913,-0.347,-0.553
F4,-1.890,1.247,0.898
C5,0.115,0.073,0.575
C6,0.955,-0.633,-0.469
Br7,2.584,-1.306,0.338
H8,0.661,0.906,1.012
H9,-0.165,-0.611,1.374
H10,0.445,-1.493,-0.889
H11,1.263,0.038,-1.264

Bonds of each atom but hydrogen, with their lengths:
F1: C2 1.339
C2: F1 1.339, F3 1.340, F4 1.334, C5 1.506
F3: C2 1.340
F4: C2 1.334
C5: C2 1.506, C6 1.515, H8 1.088, H9 1.088
C6: C5 1.515, Br7 1.939, H10 1.084, H11 1.085
Br7: C6 1.939

SMILES: FC(F)(F)CCBr